# Calculated geometry (isolated molecules, Å, at the energy minimum)

## COc1ccc([C@@H]2O[C@@H]2N(C)C)cc1, C11H15NO2

29
COc1ccc([C@@H]2O[C@@H]2N(C)C)cc1 C11H15NO2
O -0.8180 -0.2399 -3.9280
H -1.5501 0.2175 0.5636
H -2.0605 0.8437 -1.7583
C -1.0186 -0.2539 -0.2487
H 2.7292 0.9851 2.3429
C 0.6170 -0.6306 2.4808
H -2.7982 0.3739 -3.8647
H 0.8739 -1.9455 -3.1543
H 0.7209 -2.5907 1.5268
H 0.2005 2.5723 3.1480
C 0.2815 1.5161 3.3979
H 1.8666 2.2249 1.4149
H -1.8548 0.7684 -5.3179
C -1.8260 0.7025 -4.2356
H 1.0407 1.4022 4.1861
C -0.6135 -0.5106 -2.6105
C 0.2867 -1.6007 1.4285
O -0.6439 -1.2778 2.4729
C 0.3550 -1.4754 -2.3316
H 1.3646 -2.5823 -0.8111
C 0.6218 -1.8221 -1.0185
H 1.2648 -0.9543 3.3011
H -0.6766 1.1744 3.7839
C -0.0548 -1.2111 0.0399
C 1.8953 1.1620 1.6474
C -1.3042 0.0988 -1.5659
H 2.0806 0.6096 0.7276
H -1.5921 1.6831 -3.8177
N 0.6125 0.7605 2.2007

Rotational constants (GHz): 1.448, 0.357, 0.332

## COC[C@H]1CC[C@H](c2ccncc2)CC1, C13H19NO

34
COC[C@H]1CC[C@H](c2ccncc2)CC1 C13H19NO
H -2.6531 1.3902 -0.9989
C 0.3649 1.1442 -0.8352
H 3.2578 -1.5272 4.1889
H -1.6672 -0.1657 0.5312
H -0.3564 1.8567 -0.4241
C -0.9038 -0.8140 0.0907
H 0.9318 -1.7616 0.6907
C 2.5651 -0.7697 4.5689
C 1.4738 0.9037 0.1823
H 2.2370 0.2562 -0.2634
H -0.5658 -1.1823 -3.7233
C 0.9403 0.2421 1.4497
H 2.6134 0.9349 2.6182
H 1.9645 1.8476 0.4293
H 0.2299 0.9265 1.9272
H -4.3570 1.7063 -2.7491
C -2.4029 -0.2907 -4.3818
C -2.5394 0.8901 -1.9512
H 3.1341 0.1356 4.8028
C -1.4425 0.0673 -2.2061
H -2.3688 -0.7526 -5.3604
C 0.2078 -1.0510 1.1062
H 2.7840 -0.7188 2.0026
C 2.0689 0.0002 2.4284
C -1.3896 -0.5318 -3.4607
C -3.5015 1.0694 -2.9356
H -1.3966 -1.7545 -0.1617
H 0.3713 -0.8418 -1.6227
H 2.0930 -1.1390 5.4745
H 0.7704 1.5930 -1.7436
C -0.3628 -0.1579 -1.1827
O 1.5449 -0.5026 3.6369
H -0.1930 -1.4995 2.0145
N -3.4526 0.4967 -4.1425

Rotational constants (GHz): 2.217, 0.218, 0.215

## C1CC[C@H]2NCN[C@H]2C1, C7H14N2

23
C1CC[C@H]2NCN[C@H]2C1 C7H14N2
H 1.5748 -2.1898 0.9233
H 1.0451 0.1380 1.8684
C -0.3219 1.4744 0.9024
H 3.0471 -1.2182 -0.4430
H -1.4888 -1.8454 -0.8955
H -0.5585 -1.5055 1.2909
C 0.6198 0.2779 0.8650
C 2.0057 -0.9516 -0.6204
N 1.6801 0.4132 -0.1456
H -0.6066 1.7568 -1.2084
N 1.1164 -1.8866 0.0724
H -0.3955 -0.6874 -1.6293
H -0.9491 1.3843 1.7949
C -0.9799 -0.8956 -0.7305
C -1.9682 0.2449 -0.5208
H -2.6458 0.3108 -1.3728
C -1.2178 1.5566 -0.3261
C -0.0300 -1.0497 0.4524
H 1.8193 -1.0095 -1.6922
H 0.2621 2.3891 1.0192
H 2.4930 0.8606 0.2505
H -2.5858 0.0447 0.3613
H -1.9155 2.3878 -0.2159

Rotational constants (GHz): 2.799, 1.543, 1.231

## C[C@@H]1C[C@H](OC[C@@H]2CCCNCN2)C[C@@H]1P(C)C, C14H29N2OP

47
C[C@@H]1C[C@H](OC[C@@H]2CCCNCN2)C[C@@H]1P(C)C C14H29N2OP
H -2.1966 -0.9324 1.6912
H 0.6091 5.8873 -0.6152
H -0.3092 5.0105 1.1705
H 1.9208 -4.9970 -0.3642
C -1.4842 -1.1019 0.8766
H 0.4370 1.8852 -1.0645
O -1.5784 -0.0141 -0.0305
H 1.6788 -5.2594 1.3747
H 0.6024 -0.5547 0.9361
H -2.4463 -2.1798 -0.7397
H -0.8147 1.2196 -2.0752
N -1.5437 3.6265 0.2563
H -0.5320 -4.0628 -0.4446
H -2.2191 4.2611 -0.1439
H 0.7783 5.0927 -2.7744
C -0.3480 3.2863 -2.4968
H 2.5270 -1.8004 2.9960
H -1.3172 3.7230 -2.7517
H -0.5473 1.3449 1.1528
C -1.5813 2.3386 -0.4421
H -0.5462 -2.4760 -2.3650
P 2.1996 -2.9096 0.8552
H -2.3097 1.3599 1.3298
C -1.8016 -2.3894 0.1130
H 1.5334 3.9094 -1.7026
N -0.0016 5.1201 -0.8622
H 3.3140 -5.0633 0.7117
H 0.2628 -1.2602 -1.3840
H 0.0245 -1.1409 2.4919
H 1.0998 -2.7588 -1.7901
C -0.0457 -1.2925 1.4154
H 1.9942 -3.4767 3.2437
C -1.4951 1.2420 0.6071
H 0.0261 -3.4182 1.7736
H 0.0857 2.9082 -3.4245
C 2.2791 -4.7324 0.6302
C -0.2788 4.3213 0.3264
H -2.5653 2.2662 -0.9116
C 0.1325 -2.3326 -1.5238
H 3.6698 -3.1220 2.7764
H 0.5068 3.5830 0.5330
C 0.5754 4.3786 -1.9757
C -0.4444 -2.9880 -0.2726
H -2.3259 -3.0789 0.7772
C 2.6303 -2.8251 2.6408
C -0.5268 2.1181 -1.5301
C 0.3718 -2.7154 1.0053

Rotational constants (GHz): 0.672, 0.158, 0.152

## C[C@@H]1C[C@H](OC[C@H]2CCCNCN2)C[C@@H]1P(C)C, C14H29N2OP

47
C[C@@H]1C[C@H](OC[C@H]2CCCNCN2)C[C@@H]1P(C)C C14H29N2OP
H -2.5184 -1.2193 -1.8845
C 0.4183 1.8950 0.3887
H 1.0400 -1.8409 -1.1745
N 0.5312 -3.8364 -1.2345
C 2.2192 0.3786 2.5428
C -0.9023 -1.7554 -3.1893
C -1.2329 0.8199 2.8093
H -1.1042 2.6676 -0.9962
C 3.1498 2.9677 2.1443
C -1.0279 2.2431 2.3026
H -0.1562 -4.4477 -0.8108
H 0.4532 -4.9492 -2.9663
H 0.1071 -1.3704 -3.3706
H -0.9892 0.0867 2.0397
H -1.2755 2.9375 3.1069
P 1.7587 2.1049 2.9838
C 0.3916 -3.8982 -2.6827
C -1.0356 2.0000 -0.1309
H -1.2878 -1.5637 0.1254
C -1.8567 2.5331 1.0476
H -0.6163 0.6236 3.6871
C -1.4253 -1.2167 -1.8582
H 0.6748 0.8358 0.4391
H 3.2453 2.6792 1.0964
H 0.1160 0.2626 -1.6275
H 4.0799 2.7268 2.6583
H 2.4923 0.2670 1.4929
C 0.4001 2.5162 1.7931
C 0.3390 -2.5170 -0.6695
H 0.4876 3.6041 1.6839
H 1.4071 -0.3080 2.7758
H -1.9805 3.6116 0.9359
H -0.8716 -3.5493 -4.3605
N -1.0426 -2.0530 -0.7245
H -1.5286 -1.3375 -3.9791
C -0.8653 -3.2785 -3.3018
H 3.0775 0.0981 3.1534
H -2.2746 0.6656 3.0902
H 1.2650 -3.4050 -3.1207
H 0.6275 -2.5566 0.3809
H -1.2880 0.8333 -2.5485
H -2.8460 2.0773 1.0592
H 3.0035 4.0454 2.2061
H -1.7609 -3.7126 -2.8524
O -1.5595 0.7319 -0.5043
H 1.1404 2.3774 -0.2689
C -0.9791 0.2259 -1.6873

Rotational constants (GHz): 0.620, 0.189, 0.166